Conformers (computed, gas phase, atoms numbered as in the SMILES, hydrogens last, ±0.4 kJ/mol):

C[S@@](=O)[C@H]1C=C[C@H](Br)C=C1

conformer  shape              relative energy (kJ/mol)
1          C1-S2-C4-C5 -58°   0.0
2          C1-S2-C4-C5 65°    5.3
3          C1-S2-C4-C5 -179°  7.4

19
C[S@@](=O)[C@H]1C=C[C@H](Br)C=C1 conformer 1, 0.0 kJ/mol
C 0.30 0.88 2.12
S -0.78 1.90 1.11
O -0.02 3.13 0.80
C -0.74 0.87 -0.44
C 0.66 0.72 -0.92
C 1.22 -0.47 -1.15
C 0.49 -1.75 -0.96
Br 0.40 -2.69 -2.71
C -0.89 -1.60 -0.44
C -1.45 -0.41 -0.22
H 1.28 0.84 1.65
H 0.35 1.36 3.09
H -0.13 -0.12 2.22
H -1.31 1.53 -1.10
H 1.22 1.64 -1.07
H 2.24 -0.53 -1.50
H 1.07 -2.45 -0.36
H -1.45 -2.51 -0.27
H -2.47 -0.36 0.15

19
C[S@@](=O)[C@H]1C=C[C@H](Br)C=C1 conformer 2, 5.3 kJ/mol
C -0.55 -1.71 -2.34
S -0.95 -1.65 -0.59
O -0.59 -2.98 -0.04
C 0.41 -0.52 -0.07
C 0.25 0.83 -0.68
C -0.00 1.93 0.05
C -0.10 1.91 1.53
Br 1.27 3.17 2.23
C 0.14 0.58 2.14
C 0.39 -0.52 1.42
H 0.50 -2.01 -2.45
H -1.20 -2.47 -2.77
H -0.74 -0.75 -2.81
H 1.31 -1.03 -0.44
H 0.35 0.92 -1.75
H -0.12 2.89 -0.44
H -1.01 2.37 1.88
H 0.11 0.53 3.22
H 0.54 -1.47 1.91

19
C[S@@](=O)[C@H]1C=C[C@H](Br)C=C1 conformer 3, 7.4 kJ/mol
C 2.85 0.25 0.09
S 1.56 0.06 -1.14
O 1.19 -1.38 -1.14
C 0.19 0.96 -0.23
C -0.97 0.86 -1.15
C -1.93 -0.06 -0.99
C -1.95 -0.98 0.18
Br -3.77 -0.95 0.96
C -0.98 -0.62 1.26
C -0.04 0.31 1.08
H 3.00 1.31 0.31
H 2.57 -0.31 0.98
H 3.75 -0.17 -0.34
H 0.56 1.98 -0.14
H -0.98 1.50 -2.02
H -2.73 -0.16 -1.70
H -1.84 -2.02 -0.12
H -1.10 -1.12 2.21
H 0.62 0.56 1.90

COc1ccc([C@@](N)(O)CC2CCC2)cc1

conformer  shape                                                                                            relative energy (kJ/mol)
1          C1-O2-C3-C4 -180°; C5-C6-C7-N8 41°; C6-C7-N8-H22 175°; C6-C7-O9-H24 -58°; C6-C7-C10-C11 -58°     0.0
2          C1-O2-C3-C4 -2°; C5-C6-C7-N8 -135°; C6-C7-N8-H22 -177°; C6-C7-O9-H24 173°; C6-C7-C10-C11 -56°    2.3
3          C1-O2-C3-C4 -1°; C5-C6-C7-N8 -152°; C6-C7-N8-H22 175°; C6-C7-O9-H24 -56°; C6-C7-C10-C11 -178°    2.5
4          C1-O2-C3-C4 -178°; C5-C6-C7-N8 -126°; C6-C7-N8-H22 -80°; C6-C7-O9-H24 -161°; C6-C7-C10-C11 -57°  4.4
5          C1-O2-C3-C4 0°; C5-C6-C7-N8 -152°; C6-C7-N8-H22 42°; C6-C7-O9-H24 -165°; C6-C7-C10-C11 59°       6.5

CCCNc1cccc(C(C)(C)C)c1

conformer  shape                                                                       relative energy (kJ/mol)
1          C1-C2-C3-N4 -180°; C2-C3-N4-C5 -175°; C3-N4-C5-C6 -18°; C8-C9-C10-C11 179°  0.0
2          C1-C2-C3-N4 60°; C2-C3-N4-C5 62°; C3-N4-C5-C6 25°; C8-C9-C10-C11 -179°      0.7
3          C1-C2-C3-N4 62°; C2-C3-N4-C5 62°; C3-N4-C5-C6 -158°; C8-C9-C10-C11 178°     0.9
4          C1-C2-C3-N4 -65°; C2-C3-N4-C5 -176°; C3-N4-C5-C6 -19°; C8-C9-C10-C11 180°   1.1
5          C1-C2-C3-N4 -65°; C2-C3-N4-C5 -175°; C3-N4-C5-C6 162°; C8-C9-C10-C11 -180°  1.7

CC(=O)N[C@@H]1CCC=C[C@H]1B(O)O

conformer  shape                                                                                                                                   relative energy (kJ/mol)
1          C1-C2-N4-C5 175°; C2-N4-C5-C6 -132°; C9-C10-B11-O12 127°; C10-B11-O12-H26 6°; C10-B11-O13-H27 180°; hydrogen bond O12-H···O3 1.77 Å     0.0
2          C1-C2-N4-C5 -179°; C2-N4-C5-C6 -162°; C9-C10-B11-O12 -174°; C10-B11-O12-H26 3°; C10-B11-O13-H27 -178°; hydrogen bond O12-H···O3 1.89 Å  9.8
3          C1-C2-N4-C5 175°; C2-N4-C5-C6 -130°; C9-C10-B11-O12 120°; C10-B11-O12-H26 7°; C10-B11-O13-H27 -1°; hydrogen bond O12-H···O3 1.81 Å      15.7
4          C1-C2-N4-C5 176°; C2-N4-C5-C6 -78°; C9-C10-B11-O12 126°; C10-B11-O12-H26 179°; C10-B11-O13-H27 180°                                     33.9

CC(C)(C)[C@@H]1COC[C@]1(Cl)NC(=O)Nc1cnccc1CO

conformer  shape                                                                                                                                   relative energy (kJ/mol)
1          C1-C2-C5-C6 180°; C8-C9-N11-C12 55°; C9-N11-C12-O13 -16°; N11-C12-N14-C15 179°; C12-N14-C15-C16 26°; hydrogen bond N14-H···O22 2.02 Å   0.0
2          C1-C2-C5-C6 -177°; C8-C9-N11-C12 61°; C9-N11-C12-O13 -13°; N11-C12-N14-C15 179°; C12-N14-C15-C16 26°; hydrogen bond N14-H···O22 2.02 Å  2.3
3          C1-C2-C5-C6 -58°; C8-C9-N11-C12 65°; C9-N11-C12-O13 176°; N11-C12-N14-C15 -180°; C12-N14-C15-C16 24°; hydrogen bond N14-H···O22 2.09 Å  2.8
4          C1-C2-C5-C6 59°; C8-C9-N11-C12 50°; C9-N11-C12-O13 -21°; N11-C12-N14-C15 177°; C12-N14-C15-C16 -26°; hydrogen bond N14-H···O22 2.00 Å   5.2
5          C1-C2-C5-C6 -60°; C8-C9-N11-C12 -51°; C9-N11-C12-O13 0°; N11-C12-N14-C15 176°; C12-N14-C15-C16 -30°; hydrogen bond N14-H···O22 2.04 Å   9.1

CN(C)[C@@H]1[C@@H](C#N)[C@](C=O)(C(N)=O)[C@@H](CO)[C@@]1(S)OC[N+](=O)[O-]

conformer  shape                                                                                                                                relative energy (kJ/mol)
1          C1-N2-C4-C5 11°; C5-C8-C9-O10 55°; C5-C8-C11-N12 -179°; C8-C11-N12-H33 177°; C8-C14-C15-O16 -54°; hydrogen bond N12-H···O16 1.98 Å   0.0
2          C1-N2-C4-C5 36°; C5-C8-C9-O10 -165°; C5-C8-C11-N12 148°; C8-C11-N12-H33 -2°; C8-C14-C15-O16 -180°; hydrogen bond N12-H···O10 1.94 Å  1.4
3          C1-N2-C4-C5 -54°; C5-C8-C9-O10 175°; C5-C8-C11-N12 -168°; C8-C11-N12-H33 -25°; C8-C14-C15-O16 43°; hydrogen bond N12-H···O10 2.17 Å  2.2
4          C1-N2-C4-C5 -23°; C5-C8-C9-O10 53°; C5-C8-C11-N12 -178°; C8-C11-N12-H33 179°; C8-C14-C15-O16 -56°; hydrogen bond N12-H···O16 2.03 Å  18.8
5          C1-N2-C4-C5 -154°; C5-C8-C9-O10 26°; C5-C8-C11-N12 170°; C8-C11-N12-H33 9°; C8-C14-C15-O16 40°; hydrogen bond O16-H···O19 2.19 Å     22.3